Calculated bond dissociation enthalpies (isolated molecules, 298.15 K, from a machine-learned potential, ±0.5 kcal/mol)

**NCOc1cccc(N)c1**

bond	radicals formed	bond dissociation enthalpy (kcal/mol)
C-N	amino radical ([NH2]) + [CH2]Oc1cccc(N)c1	89.1
C-O	[CH2]N + Nc1cccc([O])c1	64.4
C-O	NC[O] + Nc1c[c]ccc1	101.2
C-N	NCOc1c[c]ccc1 + amino radical ([NH2])	104.0
N-H	[NH]COc1cccc(N)c1 + hydrogen atom ([H])	102.6
C-H	N[CH]Oc1cccc(N)c1 + hydrogen atom ([H])	96.8
C-H	NCOc1[c]ccc(N)c1 + hydrogen atom ([H])	112.6
C-H	NCOc1c[c]cc(N)c1 + hydrogen atom ([H])	112.3
C-H	NCOc1cc[c]c(N)c1 + hydrogen atom ([H])	114.3
N-H	[NH]c1cccc(OCN)c1 + hydrogen atom ([H])	90.4
C-H	NCOc1[c]c(N)ccc1 + hydrogen atom ([H])	112.5

**NCOc1cccc(O)c1**

bond	radicals formed	bond dissociation enthalpy (kcal/mol)
C-N	amino radical ([NH2]) + [CH2]Oc1cccc(O)c1	89.3
C-O	[CH2]N + [O]c1cccc(O)c1	64.7
C-O	NC[O] + Oc1c[c]ccc1	101.5
C-O	NCOc1c[c]ccc1 + hydroxyl radical ([OH])	111.5
N-H	[NH]COc1cccc(O)c1 + hydrogen atom ([H])	102.8
C-H	N[CH]Oc1cccc(O)c1 + hydrogen atom ([H])	95.5
C-H	NCOc1[c]ccc(O)c1 + hydrogen atom ([H])	112.8
C-H	NCOc1c[c]cc(O)c1 + hydrogen atom ([H])	112.6
C-H	NCOc1cc[c]c(O)c1 + hydrogen atom ([H])	114.4
O-H	NCOc1cccc([O])c1 + hydrogen atom ([H])	86.5
C-H	NCOc1[c]c(O)ccc1 + hydrogen atom ([H])	113.6

**NCOc1cccc(S)c1**

bond	radicals formed	bond dissociation enthalpy (kcal/mol)
C-N	amino radical ([NH2]) + [CH2]Oc1cccc(S)c1	89.3
C-O	[CH2]N + [O]c1cccc(S)c1	65.3
C-O	NC[O] + Sc1c[c]ccc1	101.3
C-S	NCOc1c[c]ccc1 + sulfanyl radical ([SH])	87.5
N-H	[NH]COc1cccc(S)c1 + hydrogen atom ([H])	103.1
C-H	N[CH]Oc1cccc(S)c1 + hydrogen atom ([H])	96.8
C-H	NCOc1[c]ccc(S)c1 + hydrogen atom ([H])	112.4
C-H	NCOc1c[c]cc(S)c1 + hydrogen atom ([H])	112.5
C-H	NCOc1cc[c]c(S)c1 + hydrogen atom ([H])	113.9
S-H	NCOc1cccc([S])c1 + hydrogen atom ([H])	80.0
C-H	NCOc1[c]c(S)ccc1 + hydrogen atom ([H])	112.5

**NCOc1cccc([N+](=O)[O-])c1**

bond	radicals formed	bond dissociation enthalpy (kcal/mol)
C-N	amino radical ([NH2]) + [CH2]Oc1cccc([N+](=O)[O-])c1	90.1
C-O	[CH2]N + [O]c1cccc([N+](=O)[O-])c1	68.4
C-O	NC[O] + O=[N+]([O-])c1c[c]ccc1	102.5
N-H	[NH]COc1cccc([N+](=O)[O-])c1 + hydrogen atom ([H])	103.7
C-H	N[CH]Oc1cccc([N+](=O)[O-])c1 + hydrogen atom ([H])	95.6
C-H	NCOc1[c]ccc([N+](=O)[O-])c1 + hydrogen atom ([H])	112.9
C-H	NCOc1c[c]cc([N+](=O)[O-])c1 + hydrogen atom ([H])	113.4
C-H	NCOc1cc[c]c([N+](=O)[O-])c1 + hydrogen atom ([H])	116.4
C-H	NCOc1[c]c([N+](=O)[O-])ccc1 + hydrogen atom ([H])	114.3
C-N	NCOc1c[c]ccc1 + O=[N+][O-]	73.7

**NCc1cccc(OCC(=O)O)c1**

bond	radicals formed	bond dissociation enthalpy (kcal/mol)
C-N	amino radical ([NH2]) + [CH2]c1cccc(OCC(=O)O)c1	73.6
C-C	[CH2]N + O=C(O)COc1c[c]ccc1	95.7
C-O	NCc1c[c]ccc1 + [O]CC(=O)O	102.0
C-O	NCc1cccc([O])c1 + [CH2]C(=O)O	59.0
C-C	[CH2]Oc1cccc(CN)c1 + O=[C]O	87.2
C-O	NCc1cccc(OC[C]=O)c1 + hydroxyl radical ([OH])	108.3
N-H	[NH]Cc1cccc(OCC(=O)O)c1 + hydrogen atom ([H])	99.9
C-H	N[CH]c1cccc(OCC(=O)O)c1 + hydrogen atom ([H])	80.3
C-H	NCc1[c]ccc(OCC(=O)O)c1 + hydrogen atom ([H])	113.8
C-H	NCc1c[c]cc(OCC(=O)O)c1 + hydrogen atom ([H])	112.5
C-H	NCc1cc[c]c(OCC(=O)O)c1 + hydrogen atom ([H])	112.9
C-H	NCc1cccc(O[CH]C(=O)O)c1 + hydrogen atom ([H])	88.5
O-H	NCc1cccc(OCC([O])=O)c1 + hydrogen atom ([H])	110.4
C-H	NCc1[c]c(OCC(=O)O)ccc1 + hydrogen atom ([H])	112.8

**NCc1cccc(OCC(N)=O)c1**

bond	radicals formed	bond dissociation enthalpy (kcal/mol)
C-N	amino radical ([NH2]) + [CH2]c1cccc(OCC(N)=O)c1	73.4
C-C	[CH2]N + NC(=O)COc1c[c]ccc1	95.7
C-O	NCc1c[c]ccc1 + NC(=O)C[O]	101.3
C-O	NCc1cccc([O])c1 + [CH2]C(N)=O	63.4
C-C	[CH2]Oc1cccc(CN)c1 + N[C]=O	85.6
C-N	NCc1cccc(OC[C]=O)c1 + amino radical ([NH2])	101.5
N-H	[NH]Cc1cccc(OCC(N)=O)c1 + hydrogen atom ([H])	100.0
C-H	N[CH]c1cccc(OCC(N)=O)c1 + hydrogen atom ([H])	79.8
C-H	NCc1[c]ccc(OCC(N)=O)c1 + hydrogen atom ([H])	113.7
C-H	NCc1c[c]cc(OCC(N)=O)c1 + hydrogen atom ([H])	112.7
C-H	NCc1cc[c]c(OCC(N)=O)c1 + hydrogen atom ([H])	113.3
C-H	NCc1cccc(O[CH]C(N)=O)c1 + hydrogen atom ([H])	90.6
N-H	[NH]C(=O)COc1cccc(CN)c1 + hydrogen atom ([H])	115.4
C-H	NCc1[c]c(OCC(N)=O)ccc1 + hydrogen atom ([H])	113.2